## Geometry, calculated (gas phase, Å, at the energy minimum)

### O=[N+]([O-])c1cc(SCc2ccc(CCO)nc2)sn1, C11H11N3O3S2

Rotational constants (GHz): 0.393, 0.295, 0.197

30
O=[N+]([O-])c1cc(SCc2ccc(CCO)nc2)sn1 C11H11N3O3S2
O -1.549 2.039 1.769
N -0.461 2.414 2.193
O -0.200 2.706 3.341
C 0.608 2.506 1.191
C 0.378 2.263 -0.177
C 1.568 2.395 -0.852
S 1.890 2.114 -2.547
C 2.185 0.298 -2.483
C 1.092 -0.423 -1.769
C -0.172 -0.601 -2.328
C -1.172 -1.176 -1.565
C -0.901 -1.562 -0.248
C -1.965 -2.168 0.625
C -1.867 -1.735 2.084
O -0.754 -2.306 2.740
N 0.316 -1.404 0.288
C 1.273 -0.850 -0.459
S 2.790 2.805 0.277
N 1.819 2.808 1.589
H -0.569 1.996 -0.613
H 2.249 0.014 -3.533
H 3.150 0.121 -2.013
H -0.372 -0.270 -3.339
H -2.164 -1.319 -1.970
H -2.945 -1.902 0.226
H -1.881 -3.257 0.587
H -1.842 -0.641 2.141
H -2.751 -2.075 2.620
H 0.010 -2.062 2.203
H 2.239 -0.728 0.020

### O=[N+]([O-])c1cc2[nH]cnc2c(NCOCc2cn[nH]c2)c1[N+](=O)[O-], C12H11N7O5

Rotational constants (GHz): 0.346, 0.266, 0.213

35
O=[N+]([O-])c1cc2[nH]cnc2c(NCOCc2cn[nH]c2)c1[N+](=O)[O-] C12H11N7O5
O 1.178 2.719 -3.219
N 0.984 1.515 -3.218
O 1.366 0.727 -4.067
C 0.143 0.981 -2.138
C -0.948 0.268 -2.545
C -1.839 -0.073 -1.523
N -3.035 -0.740 -1.560
C -3.527 -0.744 -0.284
N -2.749 -0.134 0.567
C -1.673 0.295 -0.189
C -0.521 1.007 0.240
N -0.308 1.310 1.542
C -0.895 0.615 2.671
O -0.637 -0.762 2.722
C 0.741 -1.123 2.752
C 1.266 -1.383 1.378
C 0.658 -2.177 0.382
N 1.344 -2.160 -0.756
N 2.400 -1.374 -0.492
C 2.392 -0.879 0.766
C 0.394 1.329 -0.789
N 1.699 1.845 -0.463
O 1.838 2.498 0.575
O 2.630 1.574 -1.210
H -1.104 0.042 -3.588
H -3.462 -1.156 -2.367
H -4.467 -1.210 -0.041
H 0.533 1.840 1.706
H -0.488 1.114 3.553
H -1.975 0.698 2.651
H 1.335 -0.349 3.251
H 0.788 -2.024 3.362
H -0.257 -2.740 0.450
H 3.036 -1.140 -1.233
H 3.158 -0.206 1.113